Computed heats of reaction (isolated molecules, 298.15 K, ±0.7 kcal/mol)

| reaction | type | ΔH (kcal/mol) | ΔG (kcal/mol) |
| --- | --- | --- | --- |
| CC(=NO)C1COC(=O)C1N + O = CC(=O)C1COC(=O)C1N + NO | reverse of the oxime formation | 10.8 | 9.4 |
| CC(=O)C1COC(=O)C1(N)Cl + Cl = CC(=O)C1COC(=O)C1N + ClCl | reverse of the chlorination of a saturated carbon | 31.9 | 30.5 |
| COc1ccc([N+](=O)[O-])c(C(=O)CC(C)(C)C)c1 + O = COc1cccc(C(=O)CC(C)(C)C)c1 + O[N+](=O)[O-] | reverse of the nitration of the aromatic ring with nitric acid | 26.0 | 24.3 |
| COc1cccc(C(O)CC(C)(C)C)c1 = COc1cccc(C(=O)CC(C)(C)C)c1 + [H][H] | reverse of the hydrogenation of the C=O bond | 11.3 | 2.9 |
| CS(=O)(=O)CNCc1ccc(Cl)cc1 + Cl = CS(=O)(=O)CNCc1ccccc1 + ClCl | reverse of the chlorination of the aromatic ring | 29.4 | 28.7 |
| CS(=O)(=O)CNCc1cccc([N+](=O)[O-])c1 + O = CS(=O)(=O)CNCc1ccccc1 + O[N+](=O)[O-] | reverse of the nitration of the aromatic ring with nitric acid | 30.2 | 28.3 |
| CC(Br)C1CCC=CC1S = C=CC1CCC=CC1S + Br | reverse of the addition of hydrogen bromide to the C=C bond | 19.4 | 8.1 |
| SC1C=CCCC1CCBr = C=CC1CCC=CC1S + Br | reverse of the addition of hydrogen bromide to the C=C bond | 17.9 | 6.7 |